Tautomers, calculated (isolated molecules, 298.15 K, machine-learned potential, ±0.7 kcal/mol)

tautomer A,tautomer B,ΔH (A to B) (kcal/mol),ΔG (A to B) (kcal/mol),B at equilibrium (%)
CC(=O)COC(=O)c1cccc(N(C)C)c1,C=C(O)COC(=O)c1cccc(N(C)C)c1,9.3,10.2,<1
CC(=O)COC(=O)c1cccc(N(C)C)c1,CC(O)=COC(=O)c1cccc(N(C)C)c1,8.8,8.6,<1
CC(=O)COC(=O)c1cccc(NC(C)=O)c1,C=C(O)Nc1cccc(C(=O)OCC(C)=O)c1,24.9,24.9,<1
CC(=O)COC(=O)c1cccc(NC(C)=O)c1,CC(O)=COC(=O)c1cccc(N=C(C)O)c1,18.6,19.1,<1
CC(=O)COC(=O)c1cccc(NC(C)=O)c1,C=C(O)COC(=O)c1cccc(NC(=C)O)c1,33.6,35.1,<1
CC(=O)COC(=O)c1cccc(NC(C)=O)c1,C=C(O)Nc1cccc(C(=O)OC=C(C)O)c1,33.0,33.6,<1